# Bond lengths and angles of NCCC(=O)c1cccc(S)c1, computed (isolated molecules, atoms numbered as in the SMILES, hydrogens last)

bond: length (Å)
N1-C2: 1.460
C2-C3: 1.517
C3-C4: 1.512
C4=O5: 1.216
C4-C6: 1.496
C6:C7: 1.394
C7:C8: 1.391
C8:C9: 1.387
C9:C10: 1.398
C10-S11: 1.762
C10:C12: 1.389
C12:C6: 1.395

angle: value (degrees)
N1-C2-C3: 110.1
C2-C3-C4: 112.6
C3-C4-O5: 121.2
C3-C4-C6: 118.6
O5-C4-C6: 120.3
C4-C6-C7: 122.2
C4-C6-C12: 117.8
C7-C6-C12: 120.0
C6-C7-C8: 119.6
C7-C8-C9: 120.4
C8-C9-C10: 120.1
C9-C10-S11: 117.5
C9-C10-C12: 119.6
S11-C10-C12: 122.9